Deprotonation enthalpies (calculated, isolated molecules, 298.15 K, ±2 kJ/mol)

**CN(C)CNc1cccc(C#N)c1**

ion formed	atom	deprotonation enthalpy (kJ/mol)
CN(C)C[N-]c1cccc(C#N)c1	N	1464.4

**CN(C)CNc1cccc(C(F)(F)F)c1**

ion formed	atom	deprotonation enthalpy (kJ/mol)
CN(C)C[N-]c1cccc(C(F)(F)F)c1	N	1476.7

**CN(C)CNc1cccc(C(N)=O)c1**

ion formed	atom	deprotonation enthalpy (kJ/mol)
CN(C)C[N-]c1cccc(C(N)=O)c1	N	1487.5
CN(C)CNc1cccc(C([NH-])=O)c1	N	1489.5

**CN(C)CNc1cccc(C2CC2)c1**

ion formed	atom	deprotonation enthalpy (kJ/mol)
CN(C)C[N-]c1cccc(C2CC2)c1	N	1516.5

**CN(C)CNc1cccc(C=O)c1**

ion formed	atom	deprotonation enthalpy (kJ/mol)
CN(C)C[N-]c1cccc(C=O)c1	N	1477.7

**CN(C)CNc1cccc(Cc2ccccc2)c1**

ion formed	atom	deprotonation enthalpy (kJ/mol)
CN(C)C[N-]c1cccc(Cc2ccccc2)c1	N	1501.2